Calculated conformers (isolated molecules, atoms numbered as in the SMILES, hydrogens last, from a machine-learned potential, ±0.1 kcal/mol):

NCc1nnn[nH]1:

| conformer | shape | relative energy (kcal/mol) |
| --- | --- | --- |
| 1 | H8-N1-C2-C3 -162°; N1-C2-C3-N4 -157° | 0.00 |
| 2 | H8-N1-C2-C3 59°; N1-C2-C3-N4 0° | 2.13 |

NCc1nnnc2ccnnc12:

| conformer | shape | relative energy (kcal/mol) |
| --- | --- | --- |
| 1 | H13-N1-C2-C3 58°; N1-C2-C3-N4 0° | 0.00 |
| 2 | H13-N1-C2-C3 -79°; N1-C2-C3-N4 -121° | 0.45 |
| 3 | H13-N1-C2-C3 -45°; N1-C2-C3-N4 23° | 0.74 |

NCc1noc(Oc2sc(F)nc2Br)c1SC[N+](=O)[O-]:

| conformer | shape | relative energy (kcal/mol) |
| --- | --- | --- |
| 1 | H21-N1-C2-C3 69°; N1-C2-C3-N4 -104°; O5-C6-O7-C8 -164°; C6-O7-C8-S9 -109°; C6-C15-S16-C17 102° | 0.00 |
| 2 | H21-N1-C2-C3 58°; N1-C2-C3-N4 -110°; O5-C6-O7-C8 161°; C6-O7-C8-S9 114°; C6-C15-S16-C17 -97° | 2.56 |
| 3 | H21-N1-C2-C3 177°; N1-C2-C3-N4 104°; O5-C6-O7-C8 153°; C6-O7-C8-S9 -64°; C6-C15-S16-C17 -106° | 2.74 |
| 4 | H21-N1-C2-C3 179°; N1-C2-C3-N4 111°; O5-C6-O7-C8 -19°; C6-O7-C8-S9 105°; C6-C15-S16-C17 -110° | 3.03 |
| 5 | H21-N1-C2-C3 64°; N1-C2-C3-N4 46°; O5-C6-O7-C8 166°; C6-O7-C8-S9 -76°; C6-C15-S16-C17 -91° | 3.85 |

NCc1nsnc1CO:

| conformer | shape | relative energy (kcal/mol) |
| --- | --- | --- |
| 1 | H10-N1-C2-C3 63°; N1-C2-C3-N4 -129°; N6-C7-C8-O9 -159°; C7-C8-O9-H16 -66°; hydrogen bond O9-H···N1 1.93 Å | 0.00 |
| 2 | H10-N1-C2-C3 -61°; N1-C2-C3-N4 101°; N6-C7-C8-O9 -105°; C7-C8-O9-H16 66° | 2.29 |
| 3 | H10-N1-C2-C3 -172°; N1-C2-C3-N4 -124°; N6-C7-C8-O9 -21°; C7-C8-O9-H16 25°; hydrogen bond O9-H···N6 2.17 Å | 2.30 |
| 4 | H10-N1-C2-C3 -58°; N1-C2-C3-N4 -93°; N6-C7-C8-O9 125°; C7-C8-O9-H16 179° | 2.92 |
| 5 | H10-N1-C2-C3 -61°; N1-C2-C3-N4 -2°; N6-C7-C8-O9 113°; C7-C8-O9-H16 -66° | 3.12 |

NCc1occ(CO)c1NO:

| conformer | shape | relative energy (kcal/mol) |
| --- | --- | --- |
| 1 | H12-N1-C2-C3 61°; N1-C2-C3-O4 -137°; C5-C6-C7-O8 -125°; C6-C7-O8-H19 57°; C6-C9-N10-O11 -153°; hydrogen bond O11-H···N1 1.95 Å | 0.00 |
| 2 | H12-N1-C2-C3 -170°; N1-C2-C3-O4 -152°; C5-C6-C7-O8 -103°; C6-C7-O8-H19 -49°; C6-C9-N10-O11 -65°; hydrogen bond O8-H···O11 2.08 Å; hydrogen bond N10-H···N1 2.23 Å | 0.08 |
| 3 | H12-N1-C2-C3 179°; N1-C2-C3-O4 -136°; C5-C6-C7-O8 -129°; C6-C7-O8-H19 -172°; C6-C9-N10-O11 -154°; hydrogen bond O11-H···N1 1.95 Å | 1.14 |
| 4 | H12-N1-C2-C3 179°; N1-C2-C3-O4 131°; C5-C6-C7-O8 -112°; C6-C7-O8-H19 -47°; C6-C9-N10-O11 162°; hydrogen bond O11-H···N1 1.91 Å | 1.63 |
| 5 | H12-N1-C2-C3 61°; N1-C2-C3-O4 -62°; C5-C6-C7-O8 -138°; C6-C7-O8-H19 48°; C6-C9-N10-O11 54°; hydrogen bond O11-H···O8 2.14 Å | 1.84 |

NCc1occ(N)c1/C=C/[C@]12CCCC[C@H]1COCN2:

| conformer | shape | relative energy (kcal/mol) |
| --- | --- | --- |
| 1 | H21-N1-C2-C3 -59°; N1-C2-C3-O4 72°; C5-C6-N7-H26 19°; C6-C8-C9-C10 -23°; C9-C10-C11-C12 -102°; C10 on C11 equatorial; N20 on C11 axial; C17 on C16 equatorial; C10 on C11 axial; C12 on C11 equatorial; C15 on C16 axial | 0.00 |
| 2 | H21-N1-C2-C3 -56°; N1-C2-C3-O4 -69°; C5-C6-N7-H26 16°; C6-C8-C9-C10 -23°; C9-C10-C11-C12 103°; C10 on C11 equatorial; N20 on C11 axial; C17 on C16 equatorial; C10 on C11 axial; C12 on C11 equatorial; C15 on C16 axial | 0.93 |
| 3 | H21-N1-C2-C3 -59°; N1-C2-C3-O4 118°; C5-C6-N7-H26 9°; C6-C8-C9-C10 154°; C9-C10-C11-C12 -101°; C10 on C11 equatorial; N20 on C11 axial; C17 on C16 equatorial; C10 on C11 axial; C12 on C11 equatorial; C15 on C16 axial | 1.33 |
| 4 | H21-N1-C2-C3 -174°; N1-C2-C3-O4 72°; C5-C6-N7-H26 17°; C6-C8-C9-C10 -22°; C9-C10-C11-C12 100°; C10 on C11 equatorial; N20 on C11 axial; C17 on C16 equatorial; C10 on C11 axial; C12 on C11 equatorial; C15 on C16 axial | 2.16 |
| 5 | H21-N1-C2-C3 56°; N1-C2-C3-O4 -56°; C5-C6-N7-H26 -13°; C6-C8-C9-C10 -139°; C9-C10-C11-C12 108°; C10 on C11 equatorial; N20 on C11 axial; C17 on C16 equatorial; C10 on C11 axial; C12 on C11 equatorial; C15 on C16 axial | 2.79 |